Calculated deprotonation enthalpies (gas phase, 298.15 K, ±2 kJ/mol)

Clc1cc2cccc(-c3ccccc3)c2[nH]1

ion formed,atom,deprotonation enthalpy (kJ/mol)
Clc1cc2cccc(-c3ccccc3)c2[n-]1,N,1409

Clc1cc2cccc(Br)c2[nH]1

ion formed,atom,deprotonation enthalpy (kJ/mol)
Clc1cc2cccc(Br)c2[n-]1,N,1403

Clc1cccc2cc(Br)[nH]c12

ion formed,atom,deprotonation enthalpy (kJ/mol)
Clc1cccc2cc(Br)[n-]c12,N,1403

Clc1cccc2cc[nH]c12

ion formed,atom,deprotonation enthalpy (kJ/mol)
Clc1cccc2cc[n-]c12,N,1446

FC(F)(F)c1cc2cccc(Br)c2[nH]1

ion formed,atom,deprotonation enthalpy (kJ/mol)
FC(F)(F)c1cc2cccc(Br)c2[n-]1,N,1394

FC(F)(F)c1cc2cccc(C3CC3)c2[nH]1

ion formed,atom,deprotonation enthalpy (kJ/mol)
FC(F)(F)c1cc2cccc(C3CC3)c2[n-]1,N,1407